## Calculated electron affinities of radicals (gas phase, 298.15 K, from a machine-learned potential, ±0.02 eV)

radical,anion,electron affinity (eV)
[CH2]C(=O)CNCS,[CH2-]C(=O)CNCS,2.120
CC(=O)[CH]NCS,CC(=O)[CH-]NCS,1.356
CC(=O)CNC[S],CC(=O)CNC[S-],2.306
[CH2]C(=O)NCNCC=O,[CH2-]C(=O)NCNCC=O,1.822
CC(=O)[N]CNCC=O,CC(=O)[N-]CNCC=O,2.965
CC(=O)NC[N]CC=O,CC(=O)NC[N-]CC=O,1.819
[CH2]C(=O)NCNCCN,[CH2-]C(=O)NCNCCN,1.805
CC(=O)[N]CNCCN,CC(=O)[N-]CNCCN,2.902
CC(=O)NC[N]CCN,CC(=O)NC[N-]CCN,1.514
CC(=O)NCNCC[NH],CC(=O)NCNCC[NH-],1.183